# Computed conformers (gas phase, atoms numbered as in the SMILES, hydrogens last, machine-learned potential, ±0.4 kJ/mol)

## C=C(C1CCC1)N(C)c1cccc2cnccc12

conformer: shape | relative energy (kJ/mol)
1: C1-C2-C3-C4 25°; C1-C2-N7-C8 0°; C2-N7-C9-C10 -44° | 0.0
2: C1-C2-C3-C4 -12°; C1-C2-N7-C8 -3°; C2-N7-C9-C10 -120° | 3.1
3: C1-C2-C3-C4 -39°; C1-C2-N7-C8 2°; C2-N7-C9-C10 41° | 4.2
4: C1-C2-C3-C4 104°; C1-C2-N7-C8 -3°; C2-N7-C9-C10 73° | 5.9
5: C1-C2-C3-C4 17°; C1-C2-N7-C8 -2°; C2-N7-C9-C10 -45° | 8.2

## C=C(C)CC(=O)N(C)C[N+](=O)[O-]

1: C1-C2-C4-C5 -126°; C2-C4-C5-O6 -102°; C4-C5-N7-C8 -176°; C5-N7-C9-N10 -87°; N7-C9-N10-O11 3° | 0.0
2: C1-C2-C4-C5 -127°; C2-C4-C5-O6 -100°; C4-C5-N7-C8 14°; C5-N7-C9-N10 -84°; N7-C9-N10-O11 3° | 1.4
3: C1-C2-C4-C5 -6°; C2-C4-C5-O6 103°; C4-C5-N7-C8 16°; C5-N7-C9-N10 -86°; N7-C9-N10-O11 0° | 2.2
4: C1-C2-C4-C5 8°; C2-C4-C5-O6 -104°; C4-C5-N7-C8 10°; C5-N7-C9-N10 -84°; N7-C9-N10-O11 -178° | 3.2
5: C1-C2-C4-C5 -112°; C2-C4-C5-O6 2°; C4-C5-N7-C8 13°; C5-N7-C9-N10 -83°; N7-C9-N10-O11 3° | 3.7

## C#CCOc1cccc(F)c1

1: C2-C3-O4-C5 -74°; C3-O4-C5-C6 -176° | 0.0
2: C2-C3-O4-C5 -180°; C3-O4-C5-C6 -180° | 2.9

## CN(/C=C/CF)CS(C)(=O)=O

1: C1-N2-C3-C4 -2°; C3-C4-C5-F6 -108°; C1-N2-C7-S8 -70°; N2-C7-S8-C9 -60° | 0.0
2: C1-N2-C3-C4 0°; C3-C4-C5-F6 106°; C1-N2-C7-S8 -71°; N2-C7-S8-C9 -61° | 1.4
3: C1-N2-C3-C4 173°; C3-C4-C5-F6 -106°; C1-N2-C7-S8 89°; N2-C7-S8-C9 62° | 4.7
4: C1-N2-C3-C4 172°; C3-C4-C5-F6 108°; C1-N2-C7-S8 -76°; N2-C7-S8-C9 -65° | 4.9
5: C1-N2-C3-C4 5°; C3-C4-C5-F6 -109°; C1-N2-C7-S8 76°; N2-C7-S8-C9 -180° | 8.7

## C1C[C@H]2CN[C@H]3CC[C@H]3C[C@H]2CN1

1: C4 on C3 equatorial; C10 on C11 axial | 0.0
2: differs in other angles | 30.7
3: differs in other angles | 31.9

## C1C[C@H]2CN[C@H]3CC[C@H]3C[C@@H]2CN1

1: C4 on C3 equatorial; C10 on C11 equatorial | 0.0
2: C4 on C3 equatorial; C10 on C11 equatorial | 2.5
3: differs in other angles | 25.2